Conformers, computed (gas phase, atoms numbered as in the SMILES, hydrogens last, ±0.1 kcal/mol)

CN[C@@H]1C[C@H](NC(=O)[C@@H]2CC[C@@H](C#N)O[C@@H]2N)CO1:

conformer,shape,relative energy (kcal/mol)
1,C1-N2-C3-C4 -179°; C4-C5-N6-C7 170°; C5-N6-C7-O8 -2°; N6-C7-C9-C10 -120°; O15-C16-N17-H36 -158°; C7 on C9 equatorial; C13 on C12 equatorial; N17 on C16 axial; hydrogen bond N17-H···O8 2.06 Å,0.00
2,C1-N2-C3-C4 179°; C4-C5-N6-C7 80°; C5-N6-C7-O8 8°; N6-C7-C9-C10 135°; O15-C16-N17-H36 52°; C7 on C9 equatorial; C13 on C12 equatorial; N17 on C16 axial; hydrogen bond N6-H···N17 2.19 Å,0.26
3,C1-N2-C3-C4 -78°; C4-C5-N6-C7 70°; C5-N6-C7-O8 7°; N6-C7-C9-C10 -165°; O15-C16-N17-H36 77°; hydrogen bond N17-H···N2 2.08 Å,1.49
4,C1-N2-C3-C4 -177°; C4-C5-N6-C7 62°; C5-N6-C7-O8 8°; N6-C7-C9-C10 -175°; O15-C16-N17-H36 -50°; hydrogen bond N6-H···N17 2.12 Å; hydrogen bond N17-H···N2 2.09 Å,2.03
5,C1-N2-C3-C4 177°; C4-C5-N6-C7 47°; C5-N6-C7-O8 15°; N6-C7-C9-C10 -171°; O15-C16-N17-H36 76°; hydrogen bond N2-H···O15 2.22 Å; hydrogen bond N6-H···N17 2.29 Å,2.15

CN[C@@H]1C[C@@H](NC(=O)c2cc3[nH]cnc3cn2)CS[C@H](C=O)O1:

conformer,shape,relative energy (kcal/mol)
1,C1-N2-C3-C4 -177°; C4-C5-N6-C7 -162°; C5-N6-C7-O8 1°; N6-C7-C9-C10 179°; S19-C20-C21-O22 -122°,0.00
2,C1-N2-C3-C4 62°; C4-C5-N6-C7 -161°; C5-N6-C7-O8 0°; N6-C7-C9-C10 -179°; S19-C20-C21-O22 -108°,1.65
3,C1-N2-C3-C4 -163°; C4-C5-N6-C7 -75°; C5-N6-C7-O8 1°; N6-C7-C9-C10 178°; S19-C20-C21-O22 101°,2.53
4,C1-N2-C3-C4 -162°; C4-C5-N6-C7 68°; C5-N6-C7-O8 2°; N6-C7-C9-C10 -178°; S19-C20-C21-O22 85°,2.60
5,C1-N2-C3-C4 -163°; C4-C5-N6-C7 -161°; C5-N6-C7-O8 -1°; N6-C7-C9-C10 -179°; S19-C20-C21-O22 89°,3.01

CN[C@@H]1C[C@H](NC(=O)c2cc3[nH]cnc3cn2)CS[C@@H](C=O)O1:

conformer,shape,relative energy (kcal/mol)
1,C1-N2-C3-C4 60°; C4-C5-N6-C7 158°; C5-N6-C7-O8 0°; N6-C7-C9-C10 179°; S19-C20-C21-O22 125°,0.00
2,C1-N2-C3-C4 179°; C4-C5-N6-C7 157°; C5-N6-C7-O8 0°; N6-C7-C9-C10 179°; S19-C20-C21-O22 -17°,1.84
3,C1-N2-C3-C4 -179°; C4-C5-N6-C7 162°; C5-N6-C7-O8 0°; N6-C7-C9-C10 -180°; S19-C20-C21-O22 114°,2.43
4,C1-N2-C3-C4 -77°; C4-C5-N6-C7 158°; C5-N6-C7-O8 0°; N6-C7-C9-C10 178°; S19-C20-C21-O22 128°,2.44
5,C1-N2-C3-C4 -63°; C4-C5-N6-C7 158°; C5-N6-C7-O8 -3°; N6-C7-C9-C10 179°; S19-C20-C21-O22 -96°,3.03